## Computed deprotonation enthalpies (gas phase, 298.15 K, ±1.8 kJ/mol)

### CC(CCN)C(C)(C)C

| ion formed | atom | deprotonation enthalpy (kJ/mol) |
| --- | --- | --- |
| CC(CC[NH-])C(C)(C)C | N | 1648 |

### N#CCCO

| ion formed | atom | deprotonation enthalpy (kJ/mol) |
| --- | --- | --- |
| N#CCC[O-] | O | 1515 |
| N#C[CH-]CO | C | 1522 |

### NCCN=CCS

| ion formed | atom | deprotonation enthalpy (kJ/mol) |
| --- | --- | --- |
| NCCN=CC[S-] | S | 1443 |